**Vibrations of CP(C)O/N=C(/Br)c1nn[nH]c1CCO, C7H12BrN4O2P, calculated (isolated molecules, harmonic)**

Harmonic vibrations (cm^-1): 22, 31, 44, 66, 85, 105, 131, 154, 171, 179, 193, 205, 224, 254, 265, 272, 308, 337, 369, 388, 405, 501, 578, 604, 649, 685, 692, 718, 731, 760, 776, 830, 862, 876, 878, 907, 961, 971, 986, 1031, 1059, 1082, 1098, 1176, 1209, 1257, 1266, 1300, 1310, 1316, 1323, 1369, 1394, 1449, 1453, 1466, 1468, 1473, 1484, 1491, 1529, 1613, 1660, 3033, 3035, 3036, 3055, 3087, 3122, 3126, 3138, 3140, 3143, 3641, 3861
Zero-point energy: 5.509 eV
Entropy at 298.15 K (vibrations below 60 cm^-1 counted as 60): 560.2 J/(mol K)
Rotational constants (GHz): 0.387, 0.361, 0.209